# Electron affinities of radicals (calculated, gas phase, 298.15 K, machine-learned potential, ±0.5 kcal/mol)

radical: anion, electron affinity (kcal/mol)
CS(=O)(=O)CCC[NH]: CS(=O)(=O)CCC[NH-], 35.4
CS(=O)(=O)[CH]CCN: CS(=O)(=O)[CH-]CCN, 47.4
CS(=O)[CH]CC(=O)O: CS(=O)[CH-]CC(=O)O, 48.8
CS(=O)(=O)[CH]CS: CS(=O)(=O)[CH-]CS, 53.8
[CH2]S(=O)(=O)CCCN: [CH2-]S(=O)(=O)CCCN, 53.9
CS(=O)(=O)[CH]CO: CS(=O)(=O)[CH-]CO, 54.6
CS(=O)(=O)[CH]CC=O: CS(=O)(=O)[CH-]CC=O, 55.4
CS(=O)C[CH]C(=O)O: CS(=O)C[CH-]C(=O)O, 56.2
[CH2]S(=O)(=O)CCS: [CH2-]S(=O)(=O)CCS, 57.1
[CH2]S(=O)(=O)CCC=O: [CH2-]S(=O)(=O)CCC=O, 57.7
[CH2]S(=O)(=O)CCO: [CH2-]S(=O)(=O)CCO, 58.9
[CH2]S(=O)CCC(=O)O: [CH2-]S(=O)CCC(=O)O, 60.5
[CH2]S(=O)(=O)CCBr: [CH2-]S(=O)(=O)CCBr, 60.7
CS(=O)(=O)C[CH]C=O: CS(=O)(=O)C[CH-]C=O, 62.1
CS(=O)(=O)CC[S]: CS(=O)(=O)CC[S-], 62.5
CS(=O)(=O)CC[O]: CS(=O)(=O)CC[O-], 63.0
CS(=O)CCC([O])=O: CS(=O)CCC(=O)[O-], 89.1